**Calculated conformers (isolated molecules, atoms numbered as in the SMILES, hydrogens last, from a machine-learned potential, ±0.1 kcal/mol)**

CNc1nnc(CCCNc2c(Cl)nnnc2Cl)nc1NO

conformer	shape	relative energy (kcal/mol)
1	C1-N2-C3-N4 -6°; N5-C6-C7-C8 -128°; C6-C7-C8-C9 69°; C7-C8-C9-N10 -70°; C8-C9-N10-C11 -62°	0.00
2	C1-N2-C3-N4 -7°; N5-C6-C7-C8 -93°; C6-C7-C8-C9 56°; C7-C8-C9-N10 -86°; C8-C9-N10-C11 133°; hydrogen bond N2-H···O22 2.09 Å	1.49
3	C1-N2-C3-N4 -9°; N5-C6-C7-C8 -97°; C6-C7-C8-C9 -54°; C7-C8-C9-N10 -50°; C8-C9-N10-C11 -62°; hydrogen bond N2-H···O22 2.09 Å; hydrogen bond N10-H···N19 2.25 Å	2.48
4	C1-N2-C3-N4 -114°; N5-C6-C7-C8 -91°; C6-C7-C8-C9 -59°; C7-C8-C9-N10 85°; C8-C9-N10-C11 -146°	3.66
5	C1-N2-C3-N4 -7°; N5-C6-C7-C8 -102°; C6-C7-C8-C9 180°; C7-C8-C9-N10 -58°; C8-C9-N10-C11 -50°; hydrogen bond O22-H···N19 1.96 Å	3.86

CNc1nnc(CS(N)(=O)=O)c(SCP(C)C)c1C(C)=O

conformer	shape	relative energy (kcal/mol)
1	C1-N2-C3-N4 -9°; N5-C6-C7-S8 -88°; C6-C7-S8-N9 67°; C7-S8-N9-H28 72°; C6-C12-S13-C14 114°	0.00
2	C1-N2-C3-N4 -6°; N5-C6-C7-S8 67°; C6-C7-S8-N9 -69°; C7-S8-N9-H28 -76°; C6-C12-S13-C14 -71°; hydrogen bond N2-H···O21 2.00 Å; hydrogen bond N9-H···N5 2.28 Å	1.87
3	C1-N2-C3-N4 -6°; N5-C6-C7-S8 -92°; C6-C7-S8-N9 -60°; C7-S8-N9-H28 -108°; C6-C12-S13-C14 127°; hydrogen bond N2-H···O21 2.08 Å	3.49
4	C1-N2-C3-N4 -6°; N5-C6-C7-S8 -94°; C6-C7-S8-N9 -171°; C7-S8-N9-H28 -120°; C6-C12-S13-C14 79°; hydrogen bond N2-H···O21 2.02 Å	4.18